Computed conformers (gas phase, atoms numbered as in the SMILES, hydrogens last, machine-learned potential, ±0.004 eV):

CC[C@@H]1O[C@@H]1CO:

| conformer | shape | relative energy (eV) |
| --- | --- | --- |
| 1 | C1-C2-C3-O4 -75°; O4-C5-C6-O7 72°; C5-C6-O7-H17 -57° | 0.000 |
| 2 | C1-C2-C3-O4 157°; O4-C5-C6-O7 69°; C5-C6-O7-H17 -56° | 0.002 |
| 3 | C1-C2-C3-O4 165°; O4-C5-C6-O7 -24°; C5-C6-O7-H17 33°; hydrogen bond O7-H···O4 2.16 Å | 0.016 |
| 4 | C1-C2-C3-O4 -72°; O4-C5-C6-O7 -159°; C5-C6-O7-H17 63° | 0.049 |
| 5 | C1-C2-C3-O4 168°; O4-C5-C6-O7 -163°; C5-C6-O7-H17 62° | 0.059 |

CC[C@@H]1O[C@H]1CO:

| conformer | shape | relative energy (eV) |
| --- | --- | --- |
| 1 | C1-C2-C3-O4 -76°; O4-C5-C6-O7 40°; C5-C6-O7-H17 -47°; hydrogen bond O7-H···O4 2.28 Å | 0.000 |
| 2 | C1-C2-C3-O4 162°; O4-C5-C6-O7 40°; C5-C6-O7-H17 -48°; hydrogen bond O7-H···O4 2.28 Å | 0.011 |
| 3 | C1-C2-C3-O4 48°; O4-C5-C6-O7 40°; C5-C6-O7-H17 -48° | 0.025 |
| 4 | C1-C2-C3-O4 -75°; O4-C5-C6-O7 -72°; C5-C6-O7-H17 58° | 0.033 |
| 5 | C1-C2-C3-O4 161°; O4-C5-C6-O7 -71°; C5-C6-O7-H17 57° | 0.041 |